**Computed proton affinities (isolated molecules, 298.15 K, machine-learned potential, ±0.02 eV)**

NCCOC(=O)C(O)O:

ion formed: atom, proton affinity (eV)
[NH3+]CCOC(=O)C(O)O: N, 9.597

C=CC=C(C(=O)[SiH3])N(C)C:

C=CC=C(C(=O)[SiH3])[NH+](C)C: N, 9.888
C=CC=C(C(=[OH+])[SiH3])N(C)C: O, 9.185

COC=Cc1ccc(C#N)cc1:

COC=Cc1ccc(C#[NH+])cc1: N, 8.768
C[OH+]C=Cc1ccc(C#N)cc1: O, 7.767